# Proton affinities (computed, isolated molecules, 298.15 K, ±2 kJ/mol)

## CC#CC1CC(=O)OC1=O

{"ion_formed": "CC#CC1CC(=O)OC1=[OH+]", "atom": "O", "proton_affinity_kj_per_mol": 798}
{"ion_formed": "CC#CC1CC(=[OH+])OC1=O", "atom": "O", "proton_affinity_kj_per_mol": 797}

## CC(=O)C1CC(=O)OC1=O

{"ion_formed": "CC(=O)C1CC(=O)OC1=[OH+]", "atom": "O", "proton_affinity_kj_per_mol": 797}
{"ion_formed": "CC(=[OH+])C1CC(=O)OC1=O", "atom": "O", "proton_affinity_kj_per_mol": 792}
{"ion_formed": "CC(=O)C1CC(=[OH+])OC1=O", "atom": "O", "proton_affinity_kj_per_mol": 790}